Isomers (calculated, isolated molecules, 298.15 K)

C6H8N2O2S (±0.5 kcal/mol)

isomer	relative enthalpy (kcal/mol)
CN(C)c1nc(C(=O)O)cs1	1.7
CC(=O)Nc1nc(CO)cs1	0.0
CC(=O)Oc1csc(CN)n1	7.4
CC(C)c1csc([N+](=O)[O-])n1	74.3
COc1nc(NC(C)=O)cs1	5.3

C15H21F3N2O4 (±0.3 kcal/mol)

isomer	relative enthalpy (kcal/mol)
OCC[C@@H]1OC[C@@H]([C@H](O)c2cn[nH]c2)[C@@]2(OC(F)(F)F)CCC[C@H]12	4.7
OCC[C@@H]1OC[C@@H]([C@@H](O)c2cn[nH]c2)[C@@]2(OC(F)(F)F)CCC[C@@H]12	0.2
OCC[C@@H]1OC[C@@H]([C@@H](O)c2cn[nH]c2)[C@@]2(OC(F)(F)F)CCC[C@H]12	4.5
OCC[C@@H]1OC[C@H]([C@H](O)c2cn[nH]c2)[C@@]2(OC(F)(F)F)CCC[C@@H]12	0.0

C12H15NO4S (±0.8 kcal/mol)

isomer	relative enthalpy (kcal/mol)
CS(=O)(=O)[C@@H]1CC[C@H](c2ccc([N+](=O)[O-])cc2)C1	39.0
COC(Cc1ccc(C#N)cc1)(OC)S(C)(=O)=O	10.2
CSCC(=O)O[C@@H](C)Cc1ccc([N+](=O)[O-])cc1	28.6
COC(=O)c1cccc(S(=O)(=O)NCC2CC2)c1	0.0

C12H19N3 (±0.2 kcal/mol)

isomer	relative enthalpy (kcal/mol)
c1cc2c([nH]1)[C@@H]1NCNCCC[C@@H]1CC2	0.4
c1cc2c([nH]1)[C@@H]1NCNCCC[C@H]1CC2	0.0